Distorted molecules: computed positions (Å) and forces (eV/Å, ±0.009); atoms in the order of the SMILES, hydrogens last

## C=CCC1=CCC[C@H]1C#CC

Energy above the relaxed shape: 6.74 eV

atom x y z Fx Fy Fz
C1 -1.04 1.22 2.63 6.16 1.46 2.93
C2 0.16 0.57 2.52 -14.14 -4.98 -6.67
C3 0.22 -0.80 1.76 -5.43 9.57 -8.61
C4 1.13 -0.52 0.42 -8.24 -1.14 7.21
C5 2.19 -1.14 0.24 5.77 -1.32 -4.13
C6 2.67 -0.64 -1.24 3.81 -3.65 3.71
C7 1.46 -0.09 -1.70 -1.99 5.14 -4.78
C8 0.48 0.33 -0.54 0.61 1.72 -3.14
C9 -1.05 0.24 -0.94 9.19 0.42 2.98
C10 -2.16 0.30 -1.29 -0.07 -0.20 -0.06
C11 -3.44 0.12 -1.64 -4.52 6.39 -0.97
H12 -1.94 1.03 2.27 -3.48 -1.52 -1.95
H13 -1.01 2.08 3.32 -0.08 0.03 -0.42
H14 0.93 0.77 2.90 11.18 3.74 5.98
H15 0.51 -1.46 2.30 3.86 -8.04 6.25
H16 -0.95 -1.09 1.37 3.26 0.83 1.02
H17 2.82 -1.79 0.80 -0.32 -0.01 0.47
H18 3.49 0.03 -1.00 0.05 0.22 -0.48
H19 3.14 -1.60 -1.72 -1.04 1.87 0.12
H20 1.02 -0.77 -2.36 -1.22 -1.16 -0.87
H21 1.66 0.90 -2.49 -0.53 -2.52 2.17
H22 0.92 1.35 -0.30 -1.77 -0.51 -0.15
H23 -3.53 0.48 -2.71 -0.73 -1.26 1.16
H24 -3.83 -0.74 -1.26 -1.42 -2.50 0.12
H25 -4.03 1.06 -0.97 1.09 -2.59 -1.91

## COc1cccc(S(C)(=O)=O)c1

Energy above the relaxed shape: 5.57 eV

atom x y z Fx Fy Fz
C1 0.65 -1.41 -2.99 2.92 12.41 -6.12
O2 -0.57 -0.50 -2.83 2.40 -2.15 1.18
C3 -0.79 -0.25 -1.47 3.06 -1.82 -2.24
C4 -1.90 0.33 -1.19 -8.87 5.35 -2.62
C5 -2.31 0.92 0.04 -0.15 -0.64 -2.76
C6 -1.52 0.74 1.06 5.99 -4.47 -2.75
C7 -0.30 -0.07 0.97 -1.19 -0.62 -6.48
S8 0.84 -0.48 2.17 -5.49 7.54 2.82
C9 1.60 1.11 2.31 8.57 -8.14 -2.43
O10 1.76 -1.42 1.87 3.80 -4.32 -1.72
O11 0.01 -0.48 3.33 -0.12 -1.36 1.11
C12 0.04 -0.49 -0.40 -0.73 0.99 3.45
H13 1.64 -0.70 -2.57 -2.78 -2.41 -1.16
H14 0.56 -2.21 -2.55 -1.13 -8.63 5.15
H15 0.87 -1.57 -4.13 -0.83 0.50 2.23
H16 -2.65 0.66 -2.17 2.31 -1.32 2.84
H17 -3.17 1.50 0.22 -0.96 0.28 -0.60
H18 -1.66 0.93 1.96 -2.12 2.60 7.95
H19 1.19 1.92 2.51 -4.51 6.44 1.87
H20 2.26 1.23 1.36 -1.09 -0.07 1.59
H21 2.37 0.79 3.13 -1.14 1.09 -1.17
H22 0.96 -0.93 -0.55 2.08 -1.26 -0.13